Conformers, calculated (gas phase, atoms numbered as in the SMILES, hydrogens last, ±0.1 kcal/mol)

O=CCO[C@@]1(C(F)(F)F)CCCC[C@@H]2[C@H]1CCC[C@@H]2[N+](=O)[O-]

| conformer | shape | relative energy (kcal/mol) |
| --- | --- | --- |
| 1 | O1-C2-C3-O4 180°; C2-C3-O4-C5 -157°; C3-O4-C5-C6 -64°; O4-C5-C6-F7 -58°; C18-C19-N20-O21 174°; C13 on C14 axial; C5 on C15 equatorial; N20 on C19 equatorial | 0.00 |
| 2 | O1-C2-C3-O4 179°; C2-C3-O4-C5 104°; C3-O4-C5-C6 -67°; O4-C5-C6-F7 179°; C18-C19-N20-O21 -7°; C13 on C14 axial; C5 on C15 equatorial; N20 on C19 equatorial | 0.19 |
| 3 | O1-C2-C3-O4 6°; C2-C3-O4-C5 -98°; C3-O4-C5-C6 -73°; O4-C5-C6-F7 -158°; C18-C19-N20-O21 172°; C13 on C14 axial; C5 on C15 equatorial; N20 on C19 equatorial | 3.77 |
| 4 | O1-C2-C3-O4 -11°; C2-C3-O4-C5 149°; C3-O4-C5-C6 66°; O4-C5-C6-F7 53°; C18-C19-N20-O21 170°; C13 on C14 axial; C5 on C15 equatorial; N20 on C19 equatorial | 3.87 |
| 5 | O1-C2-C3-O4 159°; C2-C3-O4-C5 -70°; C3-O4-C5-C6 -35°; O4-C5-C6-F7 -56°; C18-C19-N20-O21 170°; C13 on C14 axial; C5 on C15 equatorial; N20 on C19 equatorial | 4.02 |

O=CCO[C@@]1(CN[C@@H]2CCCOC2)O[C@@H](CC(F)F)CS1

| conformer | shape | relative energy (kcal/mol) |
| --- | --- | --- |
| 1 | O1-C2-C3-O4 0°; C2-C3-O4-C5 95°; C3-O4-C5-C6 -175°; O4-C5-C6-N7 45°; C5-C6-N7-C8 60°; N7 on C8 equatorial | 0.00 |
| 2 | O1-C2-C3-O4 -1°; C2-C3-O4-C5 178°; C3-O4-C5-C6 -179°; O4-C5-C6-N7 64°; C5-C6-N7-C8 -67°; N7 on C8 equatorial | 0.22 |
| 3 | O1-C2-C3-O4 0°; C2-C3-O4-C5 -179°; C3-O4-C5-C6 -180°; O4-C5-C6-N7 173°; C5-C6-N7-C8 113°; N7 on C8 equatorial | 1.01 |
| 4 | O1-C2-C3-O4 166°; C2-C3-O4-C5 165°; C3-O4-C5-C6 66°; O4-C5-C6-N7 176°; C5-C6-N7-C8 -80°; N7 on C8 axial | 1.34 |
| 5 | O1-C2-C3-O4 -151°; C2-C3-O4-C5 95°; C3-O4-C5-C6 -53°; O4-C5-C6-N7 -53°; C5-C6-N7-C8 -166°; N7 on C8 axial | 2.73 |